Bond strengths, computed (gas phase, 298.15 K, from a machine-learned potential, ±0.6 kcal/mol)

O=Cc1cccc(C(=O)OCS)c1

bond: radicals formed, bond dissociation enthalpy (kcal/mol)
C-H: O=Cc1[c]c(C(=O)OCS)ccc1 + [H], 114.5
C-H: O=Cc1cc[c]c(C(=O)OCS)c1 + [H], 114.0
C-H: O=Cc1[c]ccc(C(=O)OCS)c1 + [H], 113.9
C-H: O=Cc1c[c]cc(C(=O)OCS)c1 + [H], 113.3
C-C: O=Cc1c[c]ccc1 + O=[C]OCS, 108.2
C-O: O=[C]c1cccc(C=O)c1 + [O]CS, 100.3
C-C: [CH]=O + O=C(OCS)c1c[c]ccc1, 98.9
C-H: O=Cc1cccc(C(=O)O[CH]S)c1 + [H], 96.8
C-H: O=[C]c1cccc(C(=O)OCS)c1 + [H], 91.3
S-H: O=Cc1cccc(C(=O)OC[S])c1 + [H], 87.9
C-O: [O]C(=O)c1cccc(C=O)c1 + [CH2]S, 83.9
C-S: [CH2]OC(=O)c1cccc(C=O)c1 + [SH], 74.4

O=Cc1cccc(C(=O)OC[N+](=O)[O-])c1

C-H: O=Cc1[c]c(C(=O)OC[N+](=O)[O-])ccc1 + [H], 114.5
C-H: O=Cc1cc[c]c(C(=O)OC[N+](=O)[O-])c1 + [H], 114.0
C-H: O=Cc1[c]ccc(C(=O)OC[N+](=O)[O-])c1 + [H], 113.8
C-H: O=Cc1c[c]cc(C(=O)OC[N+](=O)[O-])c1 + [H], 113.5
C-C: O=Cc1c[c]ccc1 + O=[C]OC[N+](=O)[O-], 110.5
C-O: O=[C]c1cccc(C=O)c1 + [O]C[N+](=O)[O-], 99.3
C-C: [CH]=O + O=C(OC[N+](=O)[O-])c1c[c]ccc1, 98.7
C-H: O=Cc1cccc(C(=O)O[CH][N+](=O)[O-])c1 + [H], 97.3
C-H: O=[C]c1cccc(C(=O)OC[N+](=O)[O-])c1 + [H], 91.3
C-O: [O]C(=O)c1cccc(C=O)c1 + [CH2][N+](=O)[O-], 87.6
C-N: [CH2]OC(=O)c1cccc(C=O)c1 + O=[N+][O-], 58.1

O=Cc1cccc(C(=O)OCc2ccccc2)c1

C-H: O=Cc1[c]c(C(=O)OCc2ccccc2)ccc1 + [H], 114.4
C-H: O=Cc1cc[c]c(C(=O)OCc2ccccc2)c1 + [H], 113.9
C-H: O=Cc1[c]ccc(C(=O)OCc2ccccc2)c1 + [H], 113.7
C-H: O=Cc1c[c]cc(C(=O)OCc2ccccc2)c1 + [H], 113.1
C-H: O=Cc1cccc(C(=O)OCc2cc[c]cc2)c1 + [H], 112.8
C-H: O=Cc1cccc(C(=O)OCc2[c]cccc2)c1 + [H], 112.7
C-H: O=Cc1cccc(C(=O)OCc2c[c]ccc2)c1 + [H], 112.7
C-C: O=Cc1c[c]ccc1 + O=[C]OCc1ccccc1, 107.4
C-C: [CH2]OC(=O)c1cccc(C=O)c1 + [c]1ccccc1, 101.9
C-O: O=[C]c1cccc(C=O)c1 + [O]Cc1ccccc1, 101.1
C-C: [CH]=O + O=C(OCc1ccccc1)c1c[c]ccc1, 99.0
C-H: O=[C]c1cccc(C(=O)OCc2ccccc2)c1 + [H], 91.2
C-H: O=Cc1cccc(C(=O)O[CH]c2ccccc2)c1 + [H], 86.3
C-O: [O]C(=O)c1cccc(C=O)c1 + [CH2]c1ccccc1, 77.5

BrCC=Cc1cccc(Br)c1

C-C: [CH]=CCBr + Brc1c[c]ccc1, 117.4
C-H: BrCC=Cc1cc[c]c(Br)c1 + [H], 114.5
C-H: BrCC=Cc1[c]c(Br)ccc1 + [H], 113.4
C-H: BrCC=Cc1c[c]cc(Br)c1 + [H], 112.8
C-H: BrCC=Cc1[c]ccc(Br)c1 + [H], 112.8
C-H: BrC[C]=Cc1cccc(Br)c1 + [H], 107.1
C-H: BrCC=[C]c1cccc(Br)c1 + [H], 104.7
C-C: [CH2]Br + [CH]=Cc1cccc(Br)c1, 101.1
C-Br: BrCC=Cc1c[c]ccc1 + [Br], 82.0
C-H: Br[CH]C=Cc1cccc(Br)c1 + [H], 81.5
C-Br: [Br] + [CH2]C=Cc1cccc(Br)c1, 51.9

Brc1cccc(C=CCCc2ccccc2)c1

C-C: Brc1c[c]ccc1 + [CH]=CCCc1ccccc1, 117.3
C-H: Brc1[c]ccc(C=CCCc2ccccc2)c1 + [H], 114.3
C-H: Brc1[c]c(C=CCCc2ccccc2)ccc1 + [H], 113.1
C-H: Brc1cccc(C=CCCc2cc[c]cc2)c1 + [H], 112.8
C-H: Brc1cc[c]c(C=CCCc2ccccc2)c1 + [H], 112.7
C-H: Brc1c[c]cc(C=CCCc2ccccc2)c1 + [H], 112.6
C-H: Brc1cccc(C=CCCc2c[c]ccc2)c1 + [H], 112.5
C-H: Brc1cccc(C=CCCc2[c]cccc2)c1 + [H], 112.4
C-H: Brc1cccc(C=[C]CCc2ccccc2)c1 + [H], 107.6
C-C: [CH2]CC=Cc1cccc(Br)c1 + [c]1ccccc1, 103.8
C-C: [CH]=Cc1cccc(Br)c1 + [CH2]Cc1ccccc1, 102.1
C-H: Brc1cccc([C]=CCCc2ccccc2)c1 + [H], 102.0
C-H: Brc1cccc(C=CC[CH]c2ccccc2)c1 + [H], 88.2
C-Br: [Br] + [c]1cccc(C=CCCc2ccccc2)c1, 82.2
C-H: Brc1cccc(C=C[CH]Cc2ccccc2)c1 + [H], 80.3
C-C: [CH2]C=Cc1cccc(Br)c1 + [CH2]c1ccccc1, 59.0

Brc1cccc(C=CCc2ccccc2)c1

C-C: Brc1c[c]ccc1 + [CH]=CCc1ccccc1, 117.4
C-H: Brc1[c]ccc(C=CCc2ccccc2)c1 + [H], 114.3
C-H: Brc1[c]c(C=CCc2ccccc2)ccc1 + [H], 113.1
C-H: Brc1cccc(C=CCc2cc[c]cc2)c1 + [H], 112.9
C-H: Brc1cccc(C=CCc2[c]cccc2)c1 + [H], 112.7
C-H: Brc1c[c]cc(C=CCc2ccccc2)c1 + [H], 112.7
C-H: Brc1cc[c]c(C=CCc2ccccc2)c1 + [H], 112.6
C-H: Brc1cccc(C=CCc2c[c]ccc2)c1 + [H], 112.6
C-H: Brc1cccc(C=[C]Cc2ccccc2)c1 + [H], 107.9
C-H: Brc1cccc([C]=CCc2ccccc2)c1 + [H], 104.4
C-C: [CH]=Cc1cccc(Br)c1 + [CH2]c1ccccc1, 89.4
C-C: [CH2]C=Cc1cccc(Br)c1 + [c]1ccccc1, 84.1
C-Br: [Br] + [c]1cccc(C=CCc2ccccc2)c1, 82.2
C-H: Brc1cccc(C=C[CH]c2ccccc2)c1 + [H], 78.2

C#CCC=Cc1cccc(-c2ccccc2)c1

C-H: [C]#CCC=Cc1cccc(-c2ccccc2)c1 + [H], 133.4
C-C: C#CCC=Cc1c[c]ccc1 + [c]1ccccc1, 117.9
C-C: [CH]=CCC#C + [c]1cccc(-c2ccccc2)c1, 117.5
C-H: C#CCC=Cc1cccc(-c2cc[c]cc2)c1 + [H], 113.0
C-H: C#CCC=Cc1cc[c]c(-c2ccccc2)c1 + [H], 112.9
C-H: C#CCC=Cc1cccc(-c2c[c]ccc2)c1 + [H], 112.6
C-H: C#CCC=Cc1cccc(-c2[c]cccc2)c1 + [H], 112.5
C-H: C#CCC=Cc1c[c]cc(-c2ccccc2)c1 + [H], 112.5
C-H: C#CCC=Cc1[c]ccc(-c2ccccc2)c1 + [H], 112.2
C-H: C#CCC=Cc1[c]c(-c2ccccc2)ccc1 + [H], 111.8
C-H: C#CC[C]=Cc1cccc(-c2ccccc2)c1 + [H], 109.3
C-C: [C]#C + [CH2]C=Cc1cccc(-c2ccccc2)c1, 105.6
C-H: C#CCC=[C]c1cccc(-c2ccccc2)c1 + [H], 104.8
C-C: C#C[CH2] + [CH]=Cc1cccc(-c2ccccc2)c1, 90.7
C-H: C#C[CH]C=Cc1cccc(-c2ccccc2)c1 + [H], 75.2

C#CCC=Cc1cccc(C#N)c1

C-C: C#CCC=Cc1c[c]ccc1 + [C]#N, 133.7
C-H: [C]#CCC=Cc1cccc(C#N)c1 + [H], 133.5
C-C: [CH]=CCC#C + N#Cc1c[c]ccc1, 118.2
C-H: C#CCC=Cc1cc[c]c(C#N)c1 + [H], 114.9
C-H: C#CCC=Cc1[c]c(C#N)ccc1 + [H], 113.7
C-H: C#CCC=Cc1c[c]cc(C#N)c1 + [H], 113.3
C-H: C#CCC=Cc1[c]ccc(C#N)c1 + [H], 112.4
C-H: C#CC[C]=Cc1cccc(C#N)c1 + [H], 109.4
C-C: [C]#C + [CH2]C=Cc1cccc(C#N)c1, 105.9
C-H: C#CCC=[C]c1cccc(C#N)c1 + [H], 105.3
C-C: C#C[CH2] + [CH]=Cc1cccc(C#N)c1, 89.9
C-H: C#C[CH]C=Cc1cccc(C#N)c1 + [H], 75.6